**Effects of one substituent (calculated, isolated molecules, 298.15 K, ±2 kJ/mol)**

**Bond dissociation enthalpy**

substituent: molecule | product | bond dissociation enthalpy (kJ/mol)
- methylsulfonyl: CC(C)CC(C)(C)S(C)(=O)=O | CC(C)[CH]C(C)(C)S(C)(=O)=O + [H] | 402
- formyl: CC(C)CC(C)(C)C=O | CC(C)[CH]C(C)(C)C=O + [H] | 411
- carbamoyl: CC(C)CC(C)(C)C(N)=O | CC(C)[CH]C(C)(C)C(N)=O + [H] | 411
- methoxy: COC(C)(C)CC(C)C | COC(C)(C)[CH]C(C)C + [H] | 412
- cyano: CC(C)CC(C)(C)C#N | CC(C)[CH]C(C)(C)C#N + [H] | 415

**Proton affinity**

substituent: molecule | product | proton affinity (kJ/mol)
- carboxy: Cc1cccnc1C(=O)O | Cc1ccc[nH+]c1C(=O)O | 923
- carbamoyl: Cc1cccnc1C(N)=O | Cc1ccc[nH+]c1C(N)=O | 933
- methoxy: COc1ncccc1C | COc1[nH+]cccc1C | 933
- ethynyl: C#Cc1ncccc1C | C#Cc1[nH+]cccc1C | 944
- hydroxymethyl: Cc1cccnc1CO | Cc1ccc[nH+]c1CO | 962

substituent: molecule | product | proton affinity (kJ/mol)
- hydroxy: OC=S | OC=[SH+] | 780
- 4-pyridyl: S=Cc1ccncc1 | [SH+]=Cc1ccncc1 | 814
- 4-cyanophenyl: N#Cc1ccc(C=S)cc1 | N#Cc1ccc(C=[SH+])cc1 | 819
- phenoxy: S=COc1ccccc1 | [SH+]=COc1ccccc1 | 835
- trimethylsilyl: C[Si](C)(C)C=S | C[Si](C)(C)C=[SH+] | 845